Reaction energies (calculated, isolated molecules, 298.15 K, ±3 kJ/mol):

reaction	reaction enthalpy (kJ/mol)
CSCNc1ccc(Cl)c(O)c1 + hydrogen chloride (Cl) = CSCNc1cccc(O)c1 + chlorine (ClCl)	127
CSC(Cl)Nc1cccc(O)c1 + hydrogen chloride (Cl) = CSCNc1cccc(O)c1 + chlorine (ClCl)	130
CSCNc1ccc([N+](=O)[O-])c(OC(C)=O)c1 + water (O) = CSCNc1cccc(OC(C)=O)c1 + nitric acid (O[N+](=O)[O-])	116
CSC(Cl)Nc1cccc(OC(C)=O)c1 + hydrogen chloride (Cl) = CSCNc1cccc(OC(C)=O)c1 + chlorine (ClCl)	125